## Conformers (computed, isolated molecules, atoms numbered as in the SMILES, hydrogens last, machine-learned potential, ±0.1 kcal/mol)

### COC(=O)C(=O)/C=C\[C@H](O)c1ccc(N)cc1

conformer: shape | relative energy (kcal/mol)
- 1: C1-O2-C3-O4 0°; O2-C3-C5-O6 11°; C3-C5-C7-C8 168°; C7-C8-C9-O10 -144°; C8-C9-O10-H24 -171° | 0.00
- 2: C1-O2-C3-O4 0°; O2-C3-C5-O6 8°; C3-C5-C7-C8 170°; C7-C8-C9-O10 -148°; C8-C9-O10-H24 -170° | 0.03
- 3: C1-O2-C3-O4 0°; O2-C3-C5-O6 4°; C3-C5-C7-C8 172°; C7-C8-C9-O10 -148°; C8-C9-O10-H24 -172° | 0.09
- 4: C1-O2-C3-O4 0°; O2-C3-C5-O6 -11°; C3-C5-C7-C8 -163°; C7-C8-C9-O10 -76°; C8-C9-O10-H24 71°; hydrogen bond O10-H···O6 2.05 Å | 0.36

### COC(=O)[C@H](O)/C=C/C(=O)C(=O)O

- 1: C1-O2-C3-O4 1°; O2-C3-C5-O6 -175°; C3-C5-O6-H18 -3°; C3-C5-C7-C8 120°; C7-C8-C9-O10 -178°; hydrogen bond O6-H···O4 2.05 Å; hydrogen bond O13-H···O10 1.93 Å | 0.00
- 2: C1-O2-C3-O4 1°; O2-C3-C5-O6 -177°; C3-C5-O6-H18 -2°; C3-C5-C7-C8 119°; C7-C8-C9-O10 -1°; hydrogen bond O6-H···O4 2.05 Å; hydrogen bond O13-H···O10 2.00 Å | 0.09
- 3: C1-O2-C3-O4 0°; O2-C3-C5-O6 -176°; C3-C5-O6-H18 -2°; C3-C5-C7-C8 -108°; C7-C8-C9-O10 0°; hydrogen bond O6-H···O4 2.04 Å; hydrogen bond O13-H···O10 2.01 Å | 1.48
- 4: C1-O2-C3-O4 0°; O2-C3-C5-O6 -7°; C3-C5-O6-H18 16°; C3-C5-C7-C8 128°; C7-C8-C9-O10 -1°; hydrogen bond O13-H···O10 1.99 Å | 2.87
- 5: C1-O2-C3-O4 1°; O2-C3-C5-O6 -177°; C3-C5-O6-H18 -3°; C3-C5-C7-C8 119°; C7-C8-C9-O10 0°; hydrogen bond O6-H···O4 2.05 Å | 2.99

### COC(=O)[C@H](O)/C=C\C(=O)C(C)(C)C

- 1: C1-O2-C3-O4 -1°; O2-C3-C5-O6 175°; C3-C5-O6-H19 6°; C3-C5-C7-C8 -100°; C7-C8-C9-O10 14°; hydrogen bond O6-H···O4 2.02 Å | 0.00
- 2: C1-O2-C3-O4 -1°; O2-C3-C5-O6 175°; C3-C5-O6-H19 7°; C3-C5-C7-C8 -97°; C7-C8-C9-O10 9°; hydrogen bond O6-H···O4 2.02 Å | 0.00
- 3: C1-O2-C3-O4 0°; O2-C3-C5-O6 180°; C3-C5-O6-H19 3°; C3-C5-C7-C8 -87°; C7-C8-C9-O10 -19°; hydrogen bond O6-H···O4 2.02 Å | 0.35
- 4: C1-O2-C3-O4 -2°; O2-C3-C5-O6 -44°; C3-C5-O6-H19 166°; C3-C5-C7-C8 -167°; C7-C8-C9-O10 -18°; hydrogen bond O6-H···O10 1.94 Å | 0.95